Acidities, computed (isolated molecules, 298.15 K, ±0.5 kcal/mol)

C#CC(C)CCS(C)(=O)=O:

ion formed: atom, deprotonation enthalpy (kcal/mol)
- C#CC(C)C[CH-]S(C)(=O)=O: C, 363.4
- C#CC(C)CCS([CH2-])(=O)=O: C, 363.7
- [C-]#CC(C)CCS(C)(=O)=O: C, 365.8

C#CC(C)CCSC:

- [C-]#CC(C)CCSC: C, 374.4

C#CC(C)CC[N+](=O)[O-]:

- C#CC(C)C[CH-][N+](=O)[O-]: C, 351.4
- [C-]#CC(C)CC[N+](=O)[O-]: C, 369.6

C#CCCC(C)C#C:

- [C-]#CC(C)CCC#C: C, 375.5
- [C-]#CCCC(C)C#C: C, 376.4

C#CCCC(C)C1CC1:

- [C-]#CCCC(C)C1CC1: C, 378.4

C#CCCC(C)C=C:

- [C-]#CCCC(C)C=C: C, 378.8

C#CCCC(C)C=O:

- C#CCC[C-](C)C=O: C, 360.1
- [C-]#CCCC(C)C=O: C, 373.4

C#CCCC(C)CC:

- [C-]#CCCC(C)CC: C, 379.6